**Geometry (computed, gas phase, Å, at the energy minimum)**

**C=C(C)/C(=C\OC(F)(F)F)C1CC1, C9H11F3O**

24
C=C(C)/C(=C\OC(F)(F)F)C1CC1
F -1.083 1.817 3.736
H 2.278 -1.233 -0.876
H 2.264 1.454 -2.425
O -0.723 0.997 1.778
C -0.021 0.983 0.580
H 0.110 0.261 -2.466
H -0.244 -2.100 -1.977
F 0.941 1.831 2.996
C 0.695 0.150 -1.561
H 0.616 1.839 0.420
C 2.021 0.857 -1.560
H -2.632 -2.172 0.737
C -0.343 1.945 2.652
C -1.018 -1.172 -0.230
C -0.130 0.003 -0.325
H 2.188 -1.058 -2.690
H -1.535 -1.355 1.857
C -2.021 -1.284 0.886
H -2.674 -0.414 0.920
H -1.609 -2.990 -1.109
C 1.969 -0.636 -1.721
C -0.950 -2.136 -1.162
H 2.407 1.235 -0.626
F -0.506 3.178 2.168

Rotational constants (GHz): 1.203, 0.487, 0.379

**CNS(=O)(=O)c1nc(Br)c(S(C)(=O)=O)c(Cl)c1N(C)CN(C)C, C11H18BrClN4O4S2**

41
CNS(=O)(=O)c1nc(Br)c(S(C)(=O)=O)c(Cl)c1N(C)CN(C)C
H -3.756 -0.165 1.643
C 1.019 2.752 1.064
H -2.656 -1.345 -2.068
H -2.530 1.052 1.238
H -0.427 -3.361 0.817
H 0.272 -2.207 -1.864
C 1.507 4.455 -2.021
C -2.413 -2.324 -1.659
C 1.653 2.406 -0.143
N 0.712 -1.224 -0.079
Cl 1.965 0.528 -2.116
C 1.920 -2.029 0.058
O 3.249 4.473 -0.080
H 2.259 -1.982 1.091
H -0.536 -0.648 -1.657
H -2.057 -2.965 -2.477
O -0.634 0.271 3.864
H -3.320 -2.765 -1.251
H 2.077 5.193 -2.582
H -0.672 -4.168 -0.758
C 1.488 1.075 -0.558
C -1.115 -3.487 -0.016
C 0.863 0.129 0.275
C 0.414 0.603 1.510
O 0.356 -1.705 2.739
S -0.399 -0.498 2.694
H -2.911 0.701 2.934
N -1.823 -0.816 2.000
H 2.723 -1.703 -0.609
H -1.713 -1.325 1.112
N 0.441 1.880 1.865
H 1.028 3.749 -2.694
O 3.548 2.856 -1.912
C -2.806 0.266 1.945
Br 0.793 4.537 1.630
S 2.684 3.584 -1.041
H 0.791 4.940 -1.362
N -1.425 -2.185 -0.599
H -2.032 -3.936 0.361
C -0.219 -1.549 -1.129
H 1.679 -3.064 -0.167

Rotational constants (GHz): 0.261, 0.135, 0.103